# Calculated tautomeric equilibria (isolated molecules, 298.15 K, ±0.5 kcal/mol)

tautomer A: tautomer B | ΔH (A to B) (kcal/mol) | ΔG (A to B) (kcal/mol) | B at equilibrium (%)
NC1=CNC(=NO)C1: Nc1c[nH]c(NO)c1 | 2.3 | 1.5 | 7
NC1=CC(=NO)NC1: Nc1c[nH]c(NO)c1 | 8.4 | 7.4 | <1
NC1=CNC(N=O)C1: Nc1c[nH]c(NO)c1 | -19.3 | -20.3 | >99
N=C1CNC(N=O)C1: Nc1c[nH]c(NO)c1 | -17.8 | -18.8 | >99
C=C(O)c1cc([Si](C)(C)C)n[nH]1: CC(=O)c1cc([Si](C)(C)C)[nH]n1 | -14.0 | -14.5 | >99
CC(=O)C1C=C([Si](C)(C)C)N=N1: CC(=O)c1cc([Si](C)(C)C)[nH]n1 | -31.2 | -31.3 | >99
C=C(O)C1C=C([Si](C)(C)C)N=N1: CC(=O)c1cc([Si](C)(C)C)[nH]n1 | -43.4 | -43.9 | >99
CC(=O)c1cc([Si](C)(C)C)n[nH]1: CC(=O)c1cc([Si](C)(C)C)[nH]n1 | -0.6 | -0.6 | 74
C=C1C=CC(Cc2ccccc2)=CN1: Cc1ccc(Cc2ccccc2)cn1 | -22.4 | -22.8 | >99
NC(O)=C1CC(CO)C(=O)O1: NC(=O)C1CC(CO)C(=O)O1 | -25.8 | -24.9 | >99
N=C(O)C1CC(CO)C(=O)O1: NC(=O)C1CC(CO)C(=O)O1 | -12.8 | -12.9 | >99
N=C(O)C1CC(CO)=C(O)O1: NC(=O)C1CC(CO)C(=O)O1 | -36.7 | -35.9 | >99
NC(=O)C1CC(CO)=C(O)O1: NC(=O)C1CC(CO)C(=O)O1 | -23.2 | -22.4 | >99
OCC1C=C(O)N(F)CC1: O=C1CC(CO)CCN1F | -14.3 | -14.4 | >99